**Geometry of C#CC[C@](N)(O)C1CCC1, C8H13NO, computed (isolated molecules, Å, at the energy minimum)**

Rotational constants (GHz): 3.155, 0.777, 0.726

23
C#CC[C@](N)(O)C1CCC1
C -3.1806 -2.3304 -0.8804
C -2.0260 -2.0292 -0.7045
C -0.6536 -1.5729 -0.4981
C -0.5854 -0.0428 -0.3668
N -1.3174 0.3432 0.8147
O -1.0759 0.5669 -1.5590
C 0.8669 0.3839 -0.2719
C 1.2277 1.8348 0.1148
C 2.4390 1.2671 0.8889
C 1.7204 -0.1002 0.9184
H -4.1872 -2.6310 -1.0348
H -0.2426 -2.0274 0.4029
H -0.0390 -1.8725 -1.3465
H -2.2421 -0.0700 0.8055
H -1.4319 1.3477 0.8301
H -1.9705 0.2418 -1.7038
H 1.3488 0.1300 -1.2172
H 0.4998 2.2596 0.8048
H 1.4104 2.5391 -0.6920
H 3.3278 1.2338 0.2608
H 2.6928 1.7260 1.8412
H 1.0984 -0.1990 1.8070
H 2.3202 -0.9985 0.7859